Heats of reaction (calculated, isolated molecules, 298.15 K, ±0.7 kcal/mol):

reaction: type | heat of reaction (kcal/mol) | Gibbs energy of reaction (kcal/mol)
- NC(=O)C(N)C(=O)NC[N+](=O)[O-] + water, O -> NC(=O)C(N)C(=O)O + NC[N+](=O)[O-]: hydrolysis of the C(=O)-N bond | 6.4 | 4.8
- NC(=O)C(N)C(=O)NC[N+](=O)[O-] + chlorine, ClCl -> NC(=O)C(N)C(=O)NC(Cl)[N+](=O)[O-] + hydrogen chloride, Cl: chlorination of a saturated carbon | -22.9 | -22.3
- NC(=O)C(N)C(=O)NC[N+](=O)[O-] + methane, C -> CC(N)C(N)=O + O=CNC[N+](=O)[O-]: exchange of groups with methane | 13.8 | 10.3
- NC(=O)C(N)C(=O)NC[N+](=O)[O-] + water, O -> ammonia, N + NC(C(=O)O)C(=O)NC[N+](=O)[O-]: hydrolysis of the C(=O)-N bond | 4.4 | 4.7
- NC(=O)C(N)C(=O)NC[N+](=O)[O-] + 3 hydrogen, [H][H] -> NCNC(=O)C(N)C(N)=O + 2 water, O: reduction of the nitro group with hydrogen | -106.7 | -103.5
- NC(=O)C(N)C(=O)NC[N+](=O)[O-] + methane, C -> CC(=O)NC[N+](=O)[O-] + NCC(N)=O: exchange of groups with methane | 9.4 | 5.1
- NC(=O)C(N)C(=O)NC[N+](=O)[O-] + chlorine, ClCl -> NC(=O)C(N)(Cl)C(=O)NC[N+](=O)[O-] + hydrogen chloride, Cl: chlorination of a saturated carbon | -26.2 | -25.6